Calculated positions (Å) and forces (eV/Å, ±0.009), one bond to hydrogen stretched or pressed. Atoms in the order of the SMILES, hydrogens last

| molecule | bond | relaxed length (Å) | length (Å) | force on H, away from its neighbour (eV/Å) | energy above the relaxed shape (eV) |
| --- | --- | --- | --- | --- | --- |
| CC(=O)O[C@H]1CC[C@@H]1Oc1ccccc1 | C13–H27 | 1.080 | 1.296 | -4.196 | 0.553 |
| CC#C/C=C/c1cccc(C(C)C)c1 | C13–H28 | 1.089 | 0.958 | 6.388 | 0.367 |
| C=C/C=C/C=C/C=C\[S@](C)=O | C5–H17 | 1.086 | 1.412 | -4.591 | 1.008 |

## CC(=O)O[C@H]1CC[C@@H]1Oc1ccccc1

Positions:
C1 -1.722 -3.417 0.589
C2 -0.915 -2.795 -0.510
O3 -0.318 -3.387 -1.369
O4 -0.945 -1.447 -0.427
C5 -0.207 -0.766 -1.437
C6 -0.840 -0.625 -2.828
C7 -0.284 0.818 -2.855
C8 -0.213 0.763 -1.325
O9 0.904 1.426 -0.789
C10 0.993 1.560 0.568
C11 0.151 0.923 1.474
C12 0.341 1.135 2.839
C13 1.356 1.959 3.301
C14 2.196 2.584 2.382
C15 2.018 2.389 1.022
H16 -2.770 -3.153 0.460
H17 -1.606 -4.494 0.556
H18 -1.397 -3.029 1.552
H19 0.807 -1.156 -1.490
H20 -1.926 -0.634 -2.750
H21 -0.516 -1.324 -3.590
H22 -0.893 1.600 -3.298
H23 0.721 0.852 -3.269
H24 -1.140 1.112 -0.863
H25 -0.627 0.257 1.136
H26 -0.314 0.639 3.542
H27 1.523 2.142 4.573
H28 2.992 3.230 2.726
H29 2.657 2.871 0.295

Forces:
C1 -0.017 0.008 -0.016
C2 -0.008 0.025 0.017
O3 0.007 -0.008 -0.008
O4 -0.006 -0.014 -0.007
C5 -0.012 0.001 0.000
C6 -0.024 0.007 0.018
C7 -0.023 0.013 -0.006
C8 0.041 -0.006 -0.011
O9 -0.008 0.000 0.013
C10 -0.015 -0.031 -0.049
C11 0.050 0.053 -0.011
C12 -0.026 -0.016 0.267
C13 0.482 0.525 3.664
C14 0.089 0.084 0.215
C15 -0.028 -0.018 0.019
H16 0.014 -0.002 0.006
H17 0.002 -0.009 -0.002
H18 0.004 0.001 0.007
H19 0.014 -0.003 0.004
H20 0.011 -0.002 -0.004
H21 0.008 -0.009 -0.011
H22 0.004 -0.006 0.000
H23 0.010 0.003 0.002
H24 -0.019 0.006 0.010
H25 -0.005 -0.006 0.011
H26 -0.001 0.000 -0.017
H27 -0.542 -0.589 -4.119
H28 0.000 -0.004 -0.010
H29 -0.001 -0.003 0.021

## CC#C/C=C/c1cccc(C(C)C)c1

Positions:
C1 -2.987 -3.412 4.890
C2 -2.315 -2.656 3.839
C3 -1.764 -2.034 2.959
C4 -1.097 -1.285 1.951
C5 -1.416 -1.362 0.646
C6 -0.782 -0.623 -0.446
C7 -1.265 -0.801 -1.742
C8 -0.698 -0.114 -2.809
C9 0.360 0.758 -2.596
C10 0.866 0.955 -1.305
C11 2.014 1.907 -1.061
C12 3.269 1.480 -1.820
C13 1.630 3.341 -1.418
C14 0.288 0.262 -0.251
H15 -2.377 -3.443 5.791
H16 -3.942 -2.955 5.142
H17 -3.174 -4.435 4.570
H18 -0.300 -0.632 2.285
H19 -2.221 -2.028 0.360
H20 -2.090 -1.480 -1.912
H21 -1.082 -0.261 -3.809
H22 0.795 1.287 -3.433
H23 2.237 1.872 0.008
H24 3.562 0.464 -1.558
H25 3.099 1.514 -2.896
H26 4.098 2.150 -1.592
H27 1.416 3.429 -2.484
H28 0.851 3.621 -0.936
H29 2.445 4.025 -1.182
H30 0.684 0.416 0.745

Forces:
C1 0.009 0.032 0.017
C2 0.036 0.030 -0.052
C3 -0.038 -0.042 0.060
C4 -0.002 -0.003 -0.028
C5 0.012 0.002 0.021
C6 0.026 0.029 0.037
C7 -0.014 -0.006 -0.027
C8 0.028 0.018 -0.018
C9 -0.024 -0.027 0.034
C10 0.000 0.025 -0.016
C11 0.120 -0.020 -0.066
C12 -0.025 -0.047 0.037
C13 4.922 -1.727 -3.091
C14 -0.021 -0.029 0.003
H15 -0.009 -0.003 -0.013
H16 0.000 -0.005 0.001
H17 -0.002 -0.019 -0.006
H18 -0.001 0.004 0.000
H19 -0.007 -0.002 -0.001
H20 -0.006 -0.007 0.003
H21 -0.005 -0.003 0.002
H22 0.007 0.011 -0.019
H23 -0.005 0.001 0.006
H24 0.006 0.002 -0.004
H25 -0.002 0.001 -0.015
H26 0.012 0.009 0.005
H27 0.093 -0.028 -0.036
H28 -5.197 1.838 3.229
H29 0.088 -0.035 -0.062
H30 -0.004 -0.001 -0.001

## C=C/C=C/C=C/C=C\[S@](C)=O

Positions:
C1 -0.877 2.527 4.831
C2 -0.271 2.240 3.670
C3 -0.844 1.374 2.662
C4 -0.237 1.084 1.492
C5 -0.813 0.226 0.489
C6 -0.203 -0.074 -0.678
C7 -0.835 -0.943 -1.645
C8 -0.358 -1.366 -2.829
S9 1.164 -0.904 -3.603
C10 1.821 -2.577 -3.710
O11 2.032 -0.172 -2.653
H12 -1.845 2.108 5.071
H13 -0.421 3.182 5.558
H14 0.700 2.671 3.450
H15 -1.817 0.945 2.874
H16 0.737 1.512 1.279
H17 -2.083 -0.324 0.767
H18 0.773 0.326 -0.909
H19 -1.825 -1.300 -1.378
H20 -0.965 -1.997 -3.469
H21 1.921 -2.971 -2.701
H22 2.793 -2.497 -4.191
H23 1.155 -3.193 -4.311

Forces:
C1 0.012 0.005 0.011
C2 -0.001 0.006 -0.020
C3 0.047 0.038 0.019
C4 -0.407 -0.125 0.188
C5 -3.369 -1.473 0.706
C6 -0.489 -0.236 0.082
C7 0.027 -0.045 -0.102
C8 -0.008 0.018 0.027
S9 -0.002 -0.006 -0.029
C10 0.004 -0.009 -0.032
O11 -0.005 0.012 0.032
H12 0.001 0.005 -0.004
H13 -0.004 -0.014 -0.010
H14 0.002 0.001 0.010
H15 0.003 -0.015 -0.028
H16 0.004 -0.032 -0.063
H17 4.130 1.789 -0.906
H18 0.042 0.047 0.052
H19 0.007 0.025 0.035
H20 0.007 -0.001 -0.002
H21 0.004 -0.004 0.014
H22 -0.008 0.005 0.006
H23 0.005 0.009 0.014